# Enthalpies of isomers, computed (isolated molecules, 298.15 K)

## C7H13NS (±0.4 kcal/mol)

isomer	relative enthalpy (kcal/mol)
C1C[C@H]2CCSC[C@H]2N1	2.2
C=CNC[C@H]1CCSC1	15.5
C1CN[C@H]2CCS[C@@H]2C1	0.0
C1CSCC[C@H]2N[C@H]2C1	24.8
C1C[C@H]2CSCC[C@@H]2N1	2.6
C1CS[C@H]2CCN[C@@H]2C1	2.6
C1C[C@H]2SCC[C@H]2CN1	0.8
CC1(C)CS[C@H]2NC[C@H]21	16.0

## C8H11F4NO2 (±0.7 kcal/mol)

isomer	relative enthalpy (kcal/mol)
CC(=O)N[C@H]1C[C@@H](OC(F)(F)F)C[C@@H]1F	0.0
O/N=C/[C@]1(F)CCC[C@H](OC(F)(F)F)C1	42.6

## C12H8N4O2 (±0.8 kcal/mol)

isomer	relative enthalpy (kcal/mol)
C=Cc1ncccc1C(=O)Nc1ocnc1C#N	12.4
O=C(Oc1cnnc2[nH]cnc12)c1ccccc1	0.0
O=C(Cc1nnno1)c1cccc2ncccc12	30.9
O=C(Nc1nccc2ccccc12)c1ncno1	0.3

## C6H7N3 (±0.4 kcal/mol)

isomer	relative enthalpy (kcal/mol)
C#Cc1cc(CN)n[nH]1	51.1
C#Cc1c[nH]c(CN)n1	37.0
C#Cc1cc(CN)[nH]n1	50.6
C#CCc1cc(N)[nH]n1	49.8
C=Cc1ccnc(N)n1	0.0
C#CCc1cc(N)n[nH]1	47.4
CCc1cc(C#N)n[nH]1	13.9
CCc1cc(C#N)[nH]n1	14.6
C#Cc1nc(CN)c[nH]1	40.1
C=Cc1cnc(N)cn1	9.7
CCc1nc(C#N)c[nH]1	0.3
CCc1c[nH]c(C#N)n1	3.9

## C5H8ClNO (±0.18 kcal/mol)

isomer	relative enthalpy (kcal/mol)
NCCC(=O)/C=C/Cl	0.0
NCCC(=O)/C=C\Cl	2.5

## C15H23F3N2OS2 (±0.3 kcal/mol)

isomer	relative enthalpy (kcal/mol)
O=C(N[C@]1(C(F)(F)F)CCC[C@H]2CSC[C@H]2S1)[C@@H]1CCCNC1	0.0
O=C(N[C@]1(C(F)(F)F)CCC[C@H]2CSC[C@@H]2S1)[C@@H]1CCCNC1	2.0
O=C(N[C@]1(C(F)(F)F)CCC[C@@H]2CSC[C@H]2S1)[C@H]1CCCNC1	0.3
O=C(N[C@]1(C(F)(F)F)CCC[C@H]2CSC[C@H]2S1)[C@H]1CCCNC1	0.8